**Computed acidities (isolated molecules, 298.15 K, ±0.5 kcal/mol)**

Cc1cc(C=O)n[nH]1

ion formed: atom; deprotonation enthalpy (kcal/mol)
Cc1cc(C=O)n[n-]1: N; 340.3

Cc1cc(CO)[nH]n1

Cc1cc(CO)[n-]n1: N; 347.6
Cc1cc(C[O-])[nH]n1: O; 361.0